Calculated positions (Å) and forces (eV/Å, ±0.009), distorted molecules. Atoms in the order of the SMILES, hydrogens last

**N#C[C@H]1CC[C@H](c2ccc(N)cc2)C1=O**

Energy above the relaxed shape: 1.846 eV

N1: at (1.489, 4.944, -1.597); force (0.033, 3.666, -0.231)
C2: at (1.503, 3.827, -1.441); force (-0.001, -2.217, -0.330)
C3: at (1.477, 2.416, -1.372); force (-0.986, -1.431, -0.428)
C4: at (2.652, 1.770, -0.601); force (-1.963, -1.081, -1.666)
C5: at (2.029, 0.365, -0.241); force (4.479, 1.331, 1.932)
C6: at (0.741, 0.698, 0.270); force (-3.598, 2.809, 1.397)
C7: at (-0.195, -0.393, 0.483); force (-4.294, -1.058, 0.861)
C8: at (0.013, -1.726, 0.145); force (3.201, 3.256, 0.340)
C9: at (-0.816, -2.729, 0.377); force (-4.226, 0.323, 1.084)
C10: at (-2.115, -2.475, 0.831); force (1.400, 2.319, -0.148)
N11: at (-2.983, -3.481, 1.048); force (-4.390, 0.270, 0.927)
C12: at (-2.437, -1.106, 1.135); force (-3.955, -4.782, 0.323)
C13: at (-1.573, -0.160, 0.992); force (4.854, 3.966, -1.043)
C14: at (0.135, 1.910, -0.671); force (1.866, -1.322, 0.676)
O15: at (-0.978, 2.332, -0.754); force (0.636, -0.167, -0.080)
H16: at (1.398, 1.959, -2.409); force (0.219, 0.640, 1.014)
H17: at (2.905, 2.377, 0.226); force (0.126, 0.319, 1.171)
H18: at (3.493, 1.729, -1.251); force (0.748, -0.259, -0.409)
H19: at (2.001, -0.303, -1.071); force (0.158, -0.409, -0.593)
H20: at (2.707, -0.017, 0.612); force (-1.074, -0.067, -1.507)
H21: at (0.790, 1.338, 1.236); force (0.308, -0.999, -1.142)
H22: at (1.020, -1.922, -0.112); force (0.844, -0.636, -0.691)
H23: at (-0.643, -3.698, 0.166); force (1.203, -3.011, -0.759)
H24: at (-4.035, -3.228, 1.025); force (2.602, -0.245, 0.267)
H25: at (-2.897, -4.275, 0.487); force (0.569, -1.246, -0.822)
H26: at (-3.492, -0.917, 1.434); force (0.922, 0.044, -0.056)
H27: at (-1.897, 0.850, 1.232); force (0.316, -0.016, -0.090)

**CC(=O)O/N=C/C=C/[Si](C)(C)C**

Energy above the relaxed shape: 11.865 eV

C1: at (0.035, -4.197, -3.030); force (0.326, 8.365, -7.429)
C2: at (-0.045, -4.705, -1.793); force (-1.073, -6.438, 7.698)
O3: at (-0.077, -5.969, -1.479); force (0.360, 4.733, -1.981)
O4: at (-0.215, -3.928, -0.699); force (0.435, 2.340, -1.127)
N5: at (-0.135, -2.435, -1.100); force (0.144, -0.815, 3.888)
C6: at (-0.029, -1.745, 0.081); force (-0.261, -6.129, -1.321)
C7: at (0.015, -0.397, -0.094); force (0.152, 1.664, 9.854)
C8: at (0.009, 0.195, 1.398); force (-2.509, 12.841, -24.047)
Si9: at (0.047, 2.370, 1.274); force (1.719, -6.057, -0.153)
C10: at (1.537, 2.777, 2.177); force (2.472, 1.132, -9.377)
C11: at (0.130, 2.624, -0.486); force (-9.996, 5.395, -0.172)
C12: at (-1.386, 2.743, 2.132); force (-5.829, 0.212, -0.511)
H13: at (0.030, -4.904, -3.761); force (-0.115, -2.137, -1.759)
H14: at (-0.770, -3.278, -3.448); force (1.328, -2.917, 1.900)
H15: at (0.879, -3.400, -3.429); force (-1.119, -2.214, 1.952)
H16: at (0.003, -2.334, 1.191); force (-0.105, 1.714, -3.429)
H17: at (-0.013, 0.008, -1.037); force (-0.132, 1.482, -1.543)
H18: at (0.135, -0.184, 2.122); force (2.766, -10.293, 16.729)
H19: at (1.556, 2.337, 2.996); force (0.471, -3.455, 7.595)
H20: at (1.585, 3.788, 2.127); force (0.392, 3.274, 0.895)
H21: at (2.465, 2.478, 1.491); force (-1.858, 0.230, 1.571)
H22: at (0.078, 4.109, -0.750); force (-0.118, -3.805, 1.023)
H23: at (-0.887, 2.296, -1.272); force (2.778, 0.917, 2.805)
H24: at (0.847, 2.519, -1.065); force (7.167, -1.645, -4.730)
H25: at (-1.476, 3.758, 2.360); force (-0.243, 2.359, -0.521)
H26: at (-2.384, 2.457, 1.446); force (2.541, 0.710, 1.915)
H27: at (-1.584, 2.465, 3.151); force (0.308, -1.466, 0.278)

**O=[N+]([O-])c1ccc([C@H](O)/C=C/[C@@H]2CO2)cc1**

Energy above the relaxed shape: 0.271 eV

O1: at (0.470, 3.642, -4.200); force (0.004, 0.003, -0.009)
N2: at (0.136, 3.703, -3.026); force (-0.012, 0.001, 0.017)
O3: at (-0.432, 4.655, -2.512); force (0.000, 0.003, -0.008)
C4: at (0.436, 2.549, -2.171); force (0.013, -0.010, 0.006)
C5: at (0.056, 2.588, -0.837); force (0.002, 0.004, -0.013)
C6: at (0.348, 1.494, -0.039); force (-0.001, 0.010, -0.012)
C7: at (1.009, 0.383, -0.564); force (0.073, 0.036, 0.041)
C8: at (1.277, -0.799, 0.336); force (-0.766, -0.540, -0.619)
O9: at (2.232, -1.632, -0.304); force (0.126, 0.023, 0.025)
C10: at (-0.029, -1.590, 0.540); force (2.436, 2.104, 5.806)
C11: at (-0.479, -1.754, 1.834); force (0.022, -0.207, -2.299)
C12: at (-1.720, -2.499, 2.096); force (0.012, 0.035, 0.110)
C13: at (-2.533, -2.221, 3.282); force (0.001, 0.003, 0.040)
O14: at (-1.691, -3.370, 3.236); force (-0.022, -0.017, 0.033)
C15: at (1.380, 0.372, -1.905); force (-0.003, 0.037, -0.025)
C16: at (1.094, 1.461, -2.720); force (-0.002, -0.014, -0.024)
H17: at (-0.448, 3.459, -0.452); force (-0.007, 0.005, 0.009)
H18: at (0.058, 1.503, 1.003); force (0.000, -0.007, 0.002)
H19: at (1.676, -0.426, 1.285); force (-0.244, -0.155, 0.041)
H20: at (2.322, -2.428, 0.225); force (-0.009, 0.024, -0.012)
H21: at (-0.497, -1.959, -0.261); force (-1.719, -1.351, -2.908)
H22: at (0.039, -1.363, 2.705); force (0.118, 0.044, -0.213)
H23: at (-2.214, -2.921, 1.228); force (-0.004, -0.005, 0.007)
H24: at (-2.212, -1.447, 3.969); force (-0.007, -0.010, -0.010)
H25: at (-3.594, -2.426, 3.255); force (-0.022, -0.004, 0.002)
H26: at (1.900, -0.484, -2.305); force (0.014, -0.009, -0.005)
H27: at (1.374, 1.477, -3.762); force (-0.005, 0.002, 0.015)

**C=C[C@H](N/C=C/CC#N)SC**

Energy above the relaxed shape: 1.983 eV

C1: at (1.399, 0.251, -1.416); force (-0.271, -1.355, -1.210)
C2: at (0.845, -0.928, -1.191); force (-0.515, 0.398, 2.698)
C3: at (0.246, -1.273, 0.183); force (-1.193, -1.718, -0.392)
N4: at (0.054, -0.148, 1.061); force (2.886, -1.814, 5.072)
C5: at (-1.025, 0.678, 0.993); force (1.794, -0.203, 1.899)
C6: at (-1.680, 0.823, -0.094); force (-4.010, 0.183, -4.081)
C7: at (-2.883, 1.752, -0.114); force (3.597, 2.833, -1.520)
C8: at (-2.581, 2.878, -1.164); force (-2.912, -9.842, 9.140)
N9: at (-2.407, 3.630, -1.917); force (2.040, 8.194, -8.081)
S10: at (1.196, -2.704, 1.031); force (0.629, 2.527, -0.552)
C11: at (2.879, -1.833, 1.054); force (-0.426, -6.776, -1.082)
H12: at (1.376, 0.986, -0.697); force (0.063, 1.569, 1.469)
H13: at (1.797, 0.458, -2.376); force (0.410, 0.289, -0.640)
H14: at (0.831, -1.701, -1.887); force (-0.036, -1.159, -1.139)
H15: at (-0.761, -1.800, 0.110); force (0.956, 0.531, -0.577)
H16: at (0.277, -0.484, 2.127); force (-0.707, 1.188, -3.548)
H17: at (-1.199, 1.319, 1.855); force (0.020, -0.299, -0.025)
H18: at (-1.552, 0.232, -1.036); force (0.236, 0.552, 1.196)
H19: at (-3.805, 1.329, -0.316); force (-1.706, -0.867, -0.446)
H20: at (-2.877, 2.317, 0.795); force (-0.443, 0.031, 0.754)
H21: at (3.207, -1.816, 0.048); force (0.311, 0.452, -0.834)
H22: at (2.893, -0.983, 1.536); force (-0.213, 4.369, 2.306)
H23: at (3.515, -2.600, 1.582); force (-0.511, 0.917, -0.406)